## Calculated proton affinities (isolated molecules, 298.15 K, ±2 kJ/mol)

### O=C(NCCl)c1cccc(-c2ccccc2)c1

ion formed,atom,proton affinity (kJ/mol)
[OH+]=C(NCCl)c1cccc(-c2ccccc2)c1,O,887

### O=C(NCCl)c1cccc(Br)c1

ion formed,atom,proton affinity (kJ/mol)
[OH+]=C(NCCl)c1cccc(Br)c1,O,866

### O=C(NCCl)c1cccc(C(F)(F)F)c1

ion formed,atom,proton affinity (kJ/mol)
[OH+]=C(NCCl)c1cccc(C(F)(F)F)c1,O,855

### O=C(NCCl)c1cccc(CO)c1

ion formed,atom,proton affinity (kJ/mol)
OCc1cccc(C(=[OH+])NCCl)c1,O,893
O=C(NCCl)c1cccc(C[OH2+])c1,O,790

### O=C(NCCl)c1cccc(S)c1

ion formed,atom,proton affinity (kJ/mol)
[OH+]=C(NCCl)c1cccc(S)c1,O,876
O=C(NCCl)c1cccc([SH2+])c1,S,767

### O=C(NCCl)c1cccc([N+](=O)[O-])c1

ion formed,atom,proton affinity (kJ/mol)
O=[N+]([O-])c1cccc(C(=[OH+])NCCl)c1,O,843

### O=C(NCF)c1cccc(-c2ccccc2)c1

ion formed,atom,proton affinity (kJ/mol)
[OH+]=C(NCF)c1cccc(-c2ccccc2)c1,O,884

### O=C(NCF)c1cccc(Br)c1

ion formed,atom,proton affinity (kJ/mol)
[OH+]=C(NCF)c1cccc(Br)c1,O,862